**Calculated bond strengths (gas phase, 298.15 K, some bonds left out, ±2 kJ/mol)**

CN=NCS

{"bond": "C-N", "radicals_formed": "[CH3] (methyl radical) + [N]=NCS", "bond_dissociation_enthalpy_kj_per_mol": 228.8}
{"bond": "C-N", "radicals_formed": "CN=[N] + [CH2]S", "bond_dissociation_enthalpy_kj_per_mol": 197.1}
{"bond": "C-S", "radicals_formed": "[CH2]N=NC + [SH] (sulfanyl radical)", "bond_dissociation_enthalpy_kj_per_mol": 260.2}
{"bond": "C-H", "radicals_formed": "[CH2]N=NCS + [H] (hydrogen atom)", "bond_dissociation_enthalpy_kj_per_mol": 368.3}
{"bond": "C-H", "radicals_formed": "CN=N[CH]S + [H] (hydrogen atom)", "bond_dissociation_enthalpy_kj_per_mol": 339.1}
{"bond": "S-H", "radicals_formed": "CN=NC[S] + [H] (hydrogen atom)", "bond_dissociation_enthalpy_kj_per_mol": 366.0}

COC(=O)c1ccncc1C(=O)O

{"bond": "C-O", "radicals_formed": "[CH3] (methyl radical) + [O]C(=O)c1ccncc1C(=O)O", "bond_dissociation_enthalpy_kj_per_mol": 375.9}
{"bond": "C-O", "radicals_formed": "C[O] (methoxy radical) + O=[C]c1ccncc1C(=O)O", "bond_dissociation_enthalpy_kj_per_mol": 396.0}
{"bond": "C-C", "radicals_formed": "CO[C]=O + O=C(O)c1[c]ccnc1", "bond_dissociation_enthalpy_kj_per_mol": 426.3}
{"bond": "C-C", "radicals_formed": "COC(=O)c1[c]cncc1 + O=[C]O", "bond_dissociation_enthalpy_kj_per_mol": 427.5}
{"bond": "C-O", "radicals_formed": "COC(=O)c1ccncc1[C]=O + [OH] (hydroxyl radical)", "bond_dissociation_enthalpy_kj_per_mol": 448.8}
{"bond": "C-H", "radicals_formed": "[CH2]OC(=O)c1ccncc1C(=O)O + [H] (hydrogen atom)", "bond_dissociation_enthalpy_kj_per_mol": 418.9}
{"bond": "C-H", "radicals_formed": "COC(=O)c1[c]cncc1C(=O)O + [H] (hydrogen atom)", "bond_dissociation_enthalpy_kj_per_mol": 479.6}
{"bond": "C-H", "radicals_formed": "COC(=O)c1c[c]ncc1C(=O)O + [H] (hydrogen atom)", "bond_dissociation_enthalpy_kj_per_mol": 451.6}
{"bond": "C-H", "radicals_formed": "COC(=O)c1ccn[c]c1C(=O)O + [H] (hydrogen atom)", "bond_dissociation_enthalpy_kj_per_mol": 453.5}
{"bond": "O-H", "radicals_formed": "COC(=O)c1ccncc1C([O])=O + [H] (hydrogen atom)", "bond_dissociation_enthalpy_kj_per_mol": 460.9}

O=c1cc(-c2ccco2)oc2ccccc12

{"bond": "C-C", "radicals_formed": "O=c1c[c]oc2ccccc12 + [c]1ccco1", "bond_dissociation_enthalpy_kj_per_mol": 537.4}
{"bond": "C-H", "radicals_formed": "O=c1[c]c(-c2ccco2)oc2ccccc12 + [H] (hydrogen atom)", "bond_dissociation_enthalpy_kj_per_mol": 492.5}
{"bond": "C-H", "radicals_formed": "O=c1cc(-c2[c]cco2)oc2ccccc12 + [H] (hydrogen atom)", "bond_dissociation_enthalpy_kj_per_mol": 505.7}
{"bond": "C-H", "radicals_formed": "O=c1cc(-c2c[c]co2)oc2ccccc12 + [H] (hydrogen atom)", "bond_dissociation_enthalpy_kj_per_mol": 503.3}
{"bond": "C-H", "radicals_formed": "O=c1cc(-c2cc[c]o2)oc2ccccc12 + [H] (hydrogen atom)", "bond_dissociation_enthalpy_kj_per_mol": 503.4}
{"bond": "C-H", "radicals_formed": "O=c1cc(-c2ccco2)oc2[c]cccc12 + [H] (hydrogen atom)", "bond_dissociation_enthalpy_kj_per_mol": 481.5}
{"bond": "C-H", "radicals_formed": "O=c1cc(-c2ccco2)oc2c[c]ccc12 + [H] (hydrogen atom)", "bond_dissociation_enthalpy_kj_per_mol": 473.1}
{"bond": "C-H", "radicals_formed": "O=c1cc(-c2ccco2)oc2cc[c]cc12 + [H] (hydrogen atom)", "bond_dissociation_enthalpy_kj_per_mol": 475.1}
{"bond": "C-H", "radicals_formed": "O=c1cc(-c2ccco2)oc2ccc[c]c12 + [H] (hydrogen atom)", "bond_dissociation_enthalpy_kj_per_mol": 482.8}

CON1CCC(C(C)(C)C)CC1

{"bond": "C-O", "radicals_formed": "[CH3] (methyl radical) + CC(C)(C)C1CCN([O])CC1", "bond_dissociation_enthalpy_kj_per_mol": 220.9}
{"bond": "N-O", "radicals_formed": "C[O] (methoxy radical) + CC(C)(C)C1CC[N]CC1", "bond_dissociation_enthalpy_kj_per_mol": 228.1}
{"bond": "C-C", "radicals_formed": "CON1CC[CH]CC1 + C[C](C)C (tert-butyl radical)", "bond_dissociation_enthalpy_kj_per_mol": 345.2}
{"bond": "C-C", "radicals_formed": "CON1CCC([C](C)C)CC1 + [CH3] (methyl radical)", "bond_dissociation_enthalpy_kj_per_mol": 353.8}
{"bond": "C-H", "radicals_formed": "[CH2]ON1CCC(C(C)(C)C)CC1 + [H] (hydrogen atom)", "bond_dissociation_enthalpy_kj_per_mol": 397.7}
{"bond": "C-H", "radicals_formed": "CON1[CH]CC(C(C)(C)C)CC1 + [H] (hydrogen atom)", "bond_dissociation_enthalpy_kj_per_mol": 392.3}
{"bond": "C-H", "radicals_formed": "CON1C[CH]C(C(C)(C)C)CC1 + [H] (hydrogen atom)", "bond_dissociation_enthalpy_kj_per_mol": 411.2}
{"bond": "C-H", "radicals_formed": "CON1CC[C](C(C)(C)C)CC1 + [H] (hydrogen atom)", "bond_dissociation_enthalpy_kj_per_mol": 403.0}
{"bond": "C-H", "radicals_formed": "[CH2]C(C)(C)C1CCN(OC)CC1 + [H] (hydrogen atom)", "bond_dissociation_enthalpy_kj_per_mol": 419.5}

CC(=O)Oc1csc(N(C)C)n1

{"bond": "C-C", "radicals_formed": "[CH3] (methyl radical) + CN(C)c1nc(O[C]=O)cs1", "bond_dissociation_enthalpy_kj_per_mol": 391.3}
{"bond": "C-O", "radicals_formed": "C[C]=O (acetyl radical) + CN(C)c1nc([O])cs1", "bond_dissociation_enthalpy_kj_per_mol": 274.9}
{"bond": "C-O", "radicals_formed": "CC([O])=O + CN(C)c1n[c]cs1", "bond_dissociation_enthalpy_kj_per_mol": 427.0}
{"bond": "C-N", "radicals_formed": "CC(=O)Oc1cs[c]n1 + C[N]C", "bond_dissociation_enthalpy_kj_per_mol": 421.6}
{"bond": "C-N", "radicals_formed": "C[N]c1nc(OC(C)=O)cs1 + [CH3] (methyl radical)", "bond_dissociation_enthalpy_kj_per_mol": 289.3}
{"bond": "C-H", "radicals_formed": "[CH2]C(=O)Oc1csc(N(C)C)n1 + [H] (hydrogen atom)", "bond_dissociation_enthalpy_kj_per_mol": 410.0}
{"bond": "C-H", "radicals_formed": "CC(=O)Oc1[c]sc(N(C)C)n1 + [H] (hydrogen atom)", "bond_dissociation_enthalpy_kj_per_mol": 497.5}

CSCC(C)(C)C(=O)O

{"bond": "C-S", "radicals_formed": "[CH3] (methyl radical) + CC(C)(C[S])C(=O)O", "bond_dissociation_enthalpy_kj_per_mol": 304.0}
{"bond": "C-S", "radicals_formed": "C[S] + [CH2]C(C)(C)C(=O)O", "bond_dissociation_enthalpy_kj_per_mol": 305.0}
{"bond": "C-C", "radicals_formed": "[CH2]SC + C[C](C)C(=O)O", "bond_dissociation_enthalpy_kj_per_mol": 296.9}
{"bond": "C-C", "radicals_formed": "CSC[C](C)C(=O)O + [CH3] (methyl radical)", "bond_dissociation_enthalpy_kj_per_mol": 328.6}
{"bond": "C-C", "radicals_formed": "CSC[C](C)C + O=[C]O", "bond_dissociation_enthalpy_kj_per_mol": 365.4}
{"bond": "C-O", "radicals_formed": "CSCC(C)(C)[C]=O + [OH] (hydroxyl radical)", "bond_dissociation_enthalpy_kj_per_mol": 453.0}
{"bond": "C-H", "radicals_formed": "[CH2]SCC(C)(C)C(=O)O + [H] (hydrogen atom)", "bond_dissociation_enthalpy_kj_per_mol": 391.3}
{"bond": "C-H", "radicals_formed": "CS[CH]C(C)(C)C(=O)O + [H] (hydrogen atom)", "bond_dissociation_enthalpy_kj_per_mol": 388.2}
{"bond": "C-H", "radicals_formed": "[CH2]C(C)(CSC)C(=O)O + [H] (hydrogen atom)", "bond_dissociation_enthalpy_kj_per_mol": 428.0}
{"bond": "O-H", "radicals_formed": "CSCC(C)(C)C([O])=O + [H] (hydrogen atom)", "bond_dissociation_enthalpy_kj_per_mol": 453.6}

C=C(C)CCOO

{"bond": "C-C", "radicals_formed": "C=[C]CCOO + [CH3] (methyl radical)", "bond_dissociation_enthalpy_kj_per_mol": 419.2}
{"bond": "C-C", "radicals_formed": "C=[C]C + [CH2]COO", "bond_dissociation_enthalpy_kj_per_mol": 417.2}
{"bond": "C-O", "radicals_formed": "[CH2]CC(=C)C + [O]O", "bond_dissociation_enthalpy_kj_per_mol": 297.0}
{"bond": "O-O", "radicals_formed": "C=C(C)CC[O] + [OH] (hydroxyl radical)", "bond_dissociation_enthalpy_kj_per_mol": 187.9}
{"bond": "C-H", "radicals_formed": "[CH]=C(C)CCOO + [H] (hydrogen atom)", "bond_dissociation_enthalpy_kj_per_mol": 468.6}
{"bond": "C-H", "radicals_formed": "[CH2]C(=C)CCOO + [H] (hydrogen atom)", "bond_dissociation_enthalpy_kj_per_mol": 373.8}
{"bond": "C-H", "radicals_formed": "C=C(C)[CH]COO + [H] (hydrogen atom)", "bond_dissociation_enthalpy_kj_per_mol": 370.6}
{"bond": "O-H", "radicals_formed": "C=C(C)CCO[O] + [H] (hydrogen atom)", "bond_dissociation_enthalpy_kj_per_mol": 360.8}

O=C(NCc1cc2c(nn1)CCC2)Nc1ccc2ncccc2c1

{"bond": "C-N", "radicals_formed": "O=[C]Nc1ccc2ncccc2c1 + [NH]Cc1cc2c(nn1)CCC2", "bond_dissociation_enthalpy_kj_per_mol": 401.2}
{"bond": "C-N", "radicals_formed": "[NH]C(=O)Nc1ccc2ncccc2c1 + [CH2]c1cc2c(nn1)CCC2", "bond_dissociation_enthalpy_kj_per_mol": 341.8}
{"bond": "C-C", "radicals_formed": "[CH2]NC(=O)Nc1ccc2ncccc2c1 + [c]1cc2c(nn1)CCC2", "bond_dissociation_enthalpy_kj_per_mol": 405.0}
{"bond": "C-N", "radicals_formed": "O=[C]NCc1cc2c(nn1)CCC2 + [NH]c1ccc2ncccc2c1", "bond_dissociation_enthalpy_kj_per_mol": 342.2}
{"bond": "C-N", "radicals_formed": "[NH]C(=O)NCc1cc2c(nn1)CCC2 + [c]1ccc2ncccc2c1", "bond_dissociation_enthalpy_kj_per_mol": 448.6}
{"bond": "N-H", "radicals_formed": "O=C([N]Cc1cc2c(nn1)CCC2)Nc1ccc2ncccc2c1 + [H] (hydrogen atom)", "bond_dissociation_enthalpy_kj_per_mol": 432.0}
{"bond": "C-H", "radicals_formed": "O=C(N[CH]c1cc2c(nn1)CCC2)Nc1ccc2ncccc2c1 + [H] (hydrogen atom)", "bond_dissociation_enthalpy_kj_per_mol": 334.9}
{"bond": "C-H", "radicals_formed": "O=C(NCc1[c]c2c(nn1)CCC2)Nc1ccc2ncccc2c1 + [H] (hydrogen atom)", "bond_dissociation_enthalpy_kj_per_mol": 465.1}
{"bond": "C-H", "radicals_formed": "O=C(NCc1cc2c(nn1)[CH]CC2)Nc1ccc2ncccc2c1 + [H] (hydrogen atom)", "bond_dissociation_enthalpy_kj_per_mol": 371.2}
{"bond": "C-H", "radicals_formed": "O=C(NCc1cc2c(nn1)C[CH]C2)Nc1ccc2ncccc2c1 + [H] (hydrogen atom)", "bond_dissociation_enthalpy_kj_per_mol": 410.8}
{"bond": "C-H", "radicals_formed": "O=C(NCc1cc2c(nn1)CC[CH]2)Nc1ccc2ncccc2c1 + [H] (hydrogen atom)", "bond_dissociation_enthalpy_kj_per_mol": 361.2}
{"bond": "N-H", "radicals_formed": "O=C([N]c1ccc2ncccc2c1)NCc1cc2c(nn1)CCC2 + [H] (hydrogen atom)", "bond_dissociation_enthalpy_kj_per_mol": 384.6}
{"bond": "C-H", "radicals_formed": "O=C(NCc1cc2c(nn1)CCC2)Nc1[c]cc2ncccc2c1 + [H] (hydrogen atom)", "bond_dissociation_enthalpy_kj_per_mol": 474.8}
{"bond": "C-H", "radicals_formed": "O=C(NCc1cc2c(nn1)CCC2)Nc1c[c]c2ncccc2c1 + [H] (hydrogen atom)", "bond_dissociation_enthalpy_kj_per_mol": 480.5}
{"bond": "C-H", "radicals_formed": "O=C(NCc1cc2c(nn1)CCC2)Nc1ccc2n[c]ccc2c1 + [H] (hydrogen atom)", "bond_dissociation_enthalpy_kj_per_mol": 444.0}
{"bond": "C-H", "radicals_formed": "O=C(NCc1cc2c(nn1)CCC2)Nc1ccc2nc[c]cc2c1 + [H] (hydrogen atom)", "bond_dissociation_enthalpy_kj_per_mol": 473.0}
{"bond": "C-H", "radicals_formed": "O=C(NCc1cc2c(nn1)CCC2)Nc1ccc2ncc[c]c2c1 + [H] (hydrogen atom)", "bond_dissociation_enthalpy_kj_per_mol": 471.0}
{"bond": "C-H", "radicals_formed": "O=C(NCc1cc2c(nn1)CCC2)Nc1[c]c2cccnc2cc1 + [H] (hydrogen atom)", "bond_dissociation_enthalpy_kj_per_mol": 476.7}